Calculated positions (Å) and forces (eV/Å, ±0.009), one bond to hydrogen stretched or pressed. Atoms in the order of the SMILES, hydrogens last

molecule	bond	relaxed length (Å)	length (Å)	force on H, away from its neighbour (eV/Å)	energy above the relaxed shape (eV)
[SiH3][C@H]1CS1	C2–H8	1.084	0.997	3.812	0.152
OCC[C@H]1CC[C@@H](CO)C1	C2–H13	1.090	1.308	-3.934	0.527
C=C/C=C\CO[C@H](C=C)[C@@H]1CO1	C10–H24	1.085	1.411	-4.492	0.997
N#CCC/C(O)=C\OC(F)(F)F	C4–H16	1.090	1.308	-3.909	0.523
CC(=O)NC(=O)CC(=O)CC(=O)O	C1–H14	1.090	0.959	6.348	0.363
CN(C)[C@H]1C=CCC[C@H]1[S@@](C)=O	C7–H23	1.094	1.422	-4.225	0.946

**[SiH3][C@H]1CS1**

Si1: at (-0.919, 0.529, 0.955); force (-0.044, -0.037, -0.035)
C2: at (0.638, 0.244, -0.022); force (-3.260, -1.032, -1.434)
C3: at (0.699, -0.892, -0.981); force (-0.050, 0.008, -0.014)
S4: at (0.487, 0.712, -1.782); force (0.002, -0.008, -0.013)
H5: at (-0.807, -0.091, 2.293); force (-0.003, 0.004, 0.004)
H6: at (-2.023, -0.100, 0.207); force (0.000, 0.007, 0.012)
H7: at (-1.164, 1.972, 1.119); force (0.000, 0.008, 0.003)
H8: at (1.513, 0.513, 0.372); force (3.353, 1.049, 1.480)
H9: at (-0.158, -1.548, -1.050); force (-0.002, -0.006, -0.005)
H10: at (1.659, -1.361, -1.145); force (0.003, 0.006, 0.002)

**OCC[C@H]1CC[C@@H](CO)C1**

O1: at (-1.924, 2.331, -2.200); force (0.280, 0.000, -0.029)
C2: at (-0.707, 2.726, -1.580); force (2.278, -0.909, -2.204)
C3: at (-0.479, 2.049, -0.241); force (0.166, -0.062, -0.164)
C4: at (-0.446, 0.532, -0.317); force (0.001, -0.019, -0.001)
C5: at (0.690, -0.028, -1.186); force (0.001, -0.010, 0.007)
C6: at (0.982, -1.441, -0.631); force (-0.002, -0.018, 0.004)
C7: at (0.114, -1.591, 0.634); force (0.011, 0.007, 0.017)
C8: at (0.801, -2.387, 1.715); force (-0.021, 0.002, 0.003)
O9: at (-0.081, -2.486, 2.827); force (0.021, -0.012, 0.010)
C10: at (-0.219, -0.154, 1.026); force (0.009, 0.009, 0.008)
H11: at (-2.644, 2.576, -1.615); force (0.005, 0.021, 0.030)
H12: at (-0.674, 3.814, -1.462); force (0.137, -0.075, -0.155)
H13: at (0.233, 2.393, -2.426); force (-2.816, 1.036, 2.544)
H14: at (-1.261, 2.368, 0.456); force (-0.040, 0.019, -0.027)
H15: at (0.469, 2.409, 0.172); force (-0.014, 0.007, -0.016)
H16: at (-1.399, 0.181, -0.724); force (0.001, 0.003, -0.001)
H17: at (0.433, -0.042, -2.243); force (0.002, 0.000, 0.003)
H18: at (1.570, 0.610, -1.076); force (0.002, 0.002, -0.008)
H19: at (0.763, -2.222, -1.358); force (-0.003, 0.007, 0.002)
H20: at (2.039, -1.538, -0.374); force (0.003, -0.001, 0.001)
H21: at (-0.817, -2.102, 0.379); force (-0.008, -0.004, 0.000)
H22: at (1.729, -1.879, 2.002); force (0.000, 0.002, 0.003)
H23: at (1.061, -3.382, 1.341); force (0.006, -0.004, -0.006)
H24: at (0.346, -3.009, 3.507); force (-0.013, 0.014, -0.016)
H25: at (0.647, 0.299, 1.525); force (-0.008, -0.007, -0.002)
H26: at (-1.068, -0.082, 1.704); force (0.002, -0.006, -0.001)

**C=C/C=C\CO[C@H](C=C)[C@@H]1CO1**

C1: at (-1.199, 3.525, -0.850); force (0.003, 0.002, 0.013)
C2: at (-0.335, 2.575, -0.471); force (-0.001, -0.001, 0.034)
C3: at (-0.002, 2.336, 0.926); force (-0.015, 0.016, -0.022)
C4: at (0.860, 1.417, 1.390); force (-0.006, 0.000, 0.030)
C5: at (1.663, 0.478, 0.546); force (0.005, 0.033, -0.017)
O6: at (1.237, -0.880, 0.701); force (-0.022, -0.074, -0.094)
C7: at (-0.066, -1.148, 0.216); force (-0.381, 0.033, 0.051)
C8: at (-0.595, -2.322, 0.981); force (-0.010, -0.016, 0.016)
C9: at (-1.815, -2.371, 1.510); force (0.036, 0.028, -0.010)
C10: at (-0.065, -1.480, -1.263); force (-3.239, -0.671, -1.814)
C11: at (1.115, -2.021, -1.926); force (-0.121, -0.192, -0.115)
O12: at (0.721, -0.655, -2.122); force (-0.328, -0.095, 0.249)
H13: at (-1.677, 4.167, -0.122); force (0.000, -0.004, 0.002)
H14: at (-1.444, 3.680, -1.889); force (-0.003, 0.001, -0.019)
H15: at (0.122, 1.946, -1.225); force (0.004, -0.005, -0.016)
H16: at (-0.522, 2.963, 1.643); force (0.009, -0.007, -0.002)
H17: at (0.984, 1.317, 2.462); force (0.002, -0.002, -0.015)
H18: at (1.645, 0.757, -0.505); force (0.005, 0.002, 0.001)
H19: at (2.699, 0.474, 0.882); force (0.003, -0.002, 0.001)
H20: at (-0.720, -0.285, 0.381); force (0.029, -0.029, -0.017)
H21: at (0.081, -3.164, 1.067); force (-0.001, -0.008, 0.000)
H22: at (-2.491, -1.529, 1.437); force (-0.002, -0.001, -0.005)
H23: at (-2.168, -3.248, 2.032); force (-0.002, -0.009, 0.008)
H24: at (-1.337, -1.804, -1.781); force (4.026, 1.004, 1.722)
H25: at (2.020, -2.145, -1.346); force (0.008, -0.008, 0.010)
H26: at (0.997, -2.653, -2.796); force (0.002, 0.003, 0.011)

**N#CCC/C(O)=C\OC(F)(F)F**

N1: at (-2.925, 1.206, -1.139); force (-0.029, -0.001, -0.008)
C2: at (-1.972, 1.680, -0.689); force (0.049, -0.036, 0.023)
C3: at (-0.746, 2.245, -0.123); force (0.182, 0.107, 0.081)
C4: at (0.177, 1.155, 0.438); force (2.686, 1.459, 1.182)
C5: at (0.598, 0.194, -0.619); force (0.177, 0.168, 0.106)
O6: at (1.238, 0.817, -1.648); force (0.002, -0.032, -0.053)
C7: at (0.371, -1.119, -0.605); force (-0.007, -0.007, 0.032)
O8: at (-0.372, -1.687, 0.429); force (-0.010, 0.014, -0.020)
C9: at (0.326, -2.504, 1.242); force (0.045, -0.021, 0.012)
F10: at (0.936, -3.485, 0.573); force (-0.014, 0.006, 0.002)
F11: at (1.271, -1.851, 1.922); force (-0.004, 0.005, -0.005)
F12: at (-0.515, -3.038, 2.103); force (-0.011, -0.003, 0.003)
H13: at (-1.018, 2.944, 0.667); force (0.003, -0.012, -0.020)
H14: at (-0.235, 2.804, -0.905); force (-0.015, -0.004, 0.009)
H15: at (-0.318, 0.616, 1.241); force (0.147, 0.075, 0.080)
H16: at (1.243, 1.736, 0.925); force (-3.177, -1.753, -1.454)
H17: at (1.445, 0.182, -2.340); force (-0.013, 0.015, 0.021)
H18: at (0.676, -1.797, -1.389); force (-0.011, 0.019, 0.008)

**CC(=O)NC(=O)CC(=O)CC(=O)O**

C1: at (-2.373, 0.775, -2.225); force (-3.920, -0.795, 4.521)
C2: at (-1.628, 0.206, -1.050); force (-0.064, 0.026, 0.152)
O3: at (-1.282, 0.873, -0.098); force (0.012, -0.026, -0.030)
N4: at (-1.350, -1.144, -1.163); force (0.006, -0.018, -0.046)
C5: at (-0.601, -1.962, -0.315); force (-0.003, 0.001, 0.006)
O6: at (-0.448, -3.123, -0.603); force (-0.002, 0.004, 0.000)
C7: at (-0.027, -1.346, 0.934); force (0.007, -0.016, -0.010)
C8: at (1.011, -0.293, 0.623); force (0.006, -0.011, -0.004)
O9: at (1.561, -0.261, -0.461); force (0.004, 0.008, -0.002)
C10: at (1.321, 0.673, 1.734); force (-0.007, -0.012, 0.004)
C11: at (2.633, 1.444, 1.685); force (-0.003, -0.004, -0.032)
O12: at (3.078, 1.955, 2.674); force (0.011, 0.017, 0.026)
O13: at (3.229, 1.553, 0.498); force (0.004, 0.004, 0.008)
H14: at (-1.757, 0.904, -2.949); force (4.072, 0.859, -4.793)
H15: at (-2.794, 1.735, -1.943); force (-0.053, -0.055, 0.073)
H16: at (-3.162, 0.106, -2.564); force (-0.056, 0.005, 0.093)
H17: at (-1.665, -1.626, -1.991); force (0.006, 0.007, 0.027)
H18: at (-0.808, -0.912, 1.553); force (-0.012, 0.008, 0.005)
H19: at (0.460, -2.150, 1.487); force (0.004, -0.003, 0.007)
H20: at (0.508, 1.405, 1.715); force (-0.006, 0.010, -0.001)
H21: at (1.260, 0.176, 2.701); force (-0.002, -0.005, 0.007)
H22: at (2.751, 0.994, -0.143); force (-0.001, -0.003, -0.010)

**CN(C)[C@H]1C=CCC[C@H]1[S@@](C)=O**

C1: at (-0.280, 0.261, -2.715); force (0.040, 0.019, -0.020)
N2: at (0.232, -0.227, -1.445); force (-0.012, -0.038, 0.021)
C3: at (0.094, -1.674, -1.368); force (-0.001, 0.017, 0.012)
C4: at (-0.358, 0.506, -0.313); force (-0.011, 0.024, -0.021)
C5: at (-1.829, 0.245, -0.090); force (0.099, 0.004, -0.003)
C6: at (-2.354, -0.182, 1.061); force (0.021, 0.171, 0.338)
C7: at (-1.535, -0.506, 2.274); force (-0.150, 2.542, 1.956)
C8: at (-0.082, -0.775, 1.905); force (-0.049, 0.335, 0.240)
C9: at (0.432, 0.332, 0.991); force (0.012, 0.024, 0.010)
S10: at (2.216, 0.073, 0.723); force (0.007, -0.021, -0.013)
C11: at (2.545, 1.617, -0.130); force (-0.023, 0.034, -0.016)
O12: at (2.821, 0.214, 2.075); force (0.001, -0.006, 0.002)
H13: at (0.284, -0.201, -3.525); force (-0.011, 0.011, 0.015)
H14: at (-0.142, 1.341, -2.776); force (-0.009, -0.016, 0.000)
H15: at (-1.342, 0.039, -2.876); force (-0.017, -0.005, -0.006)
H16: at (0.523, -2.107, -2.270); force (0.001, -0.002, 0.005)
H17: at (-0.950, -2.003, -1.286); force (0.011, -0.002, -0.005)
H18: at (0.654, -2.062, -0.520); force (-0.007, 0.007, -0.014)
H19: at (-0.264, 1.558, -0.597); force (-0.003, 0.005, 0.000)
H20: at (-2.488, 0.457, -0.922); force (-0.016, -0.027, -0.016)
H21: at (-3.430, -0.293, 1.136); force (0.009, -0.008, 0.027)
H22: at (-1.958, -1.373, 2.784); force (-0.021, 0.262, 0.225)
H23: at (-1.611, 0.572, 3.198); force (0.206, -3.217, -2.731)
H24: at (-0.015, -1.742, 1.408); force (-0.078, -0.040, -0.007)
H25: at (0.546, -0.816, 2.794); force (-0.003, -0.016, -0.020)
H26: at (0.391, 1.272, 1.553); force (-0.014, -0.035, 0.005)
H27: at (3.626, 1.681, -0.229); force (-0.001, -0.002, 0.001)
H28: at (2.181, 2.442, 0.483); force (0.007, -0.017, -0.010)
H29: at (2.075, 1.596, -1.110); force (0.013, -0.001, 0.023)